**Calculated reaction enthalpies from bond strengths (gas phase, 298.15 K, bond dissociation enthalpies in kcal/mol, ±0.6 kcal/mol)**

CC(CCc1ccccc1)OO + C (methane) → CC(C)CCc1ccccc1 + OO (hydrogen peroxide): ΔH 1.9 kcal/mol
  broken: C-O in CC(CCc1ccccc1)OO 72.4, C-H in C (methane) 104.7
  formed: C-C in CC(C)CCc1ccccc1 88.3, O-H in OO (hydrogen peroxide) 86.9

CC(CN)CCC(N)=O + CCl (chloromethane) → CCN (ethylamine) + CC(Cl)CCC(N)=O: ΔH -4.5 kcal/mol
  broken: C-C in CC(CN)CCC(N)=O 81.7, C-Cl in CCl (chloromethane) 83.6
  formed: C-C in CCN (ethylamine) 82.5, C-Cl in CC(Cl)CCC(N)=O 87.3

CC(CN)CCCc1ccccc1 + S (hydrogen sulfide) → Sc1ccccc1 (thiophenol) + CCCC(C)CN: ΔH 5.0 kcal/mol
  broken: C-C in CC(CN)CCCc1ccccc1 103.1, S-H in S (hydrogen sulfide) 90.9
  formed: C-S in Sc1ccccc1 (thiophenol) 87.6, C-H in CCCC(C)CN 101.4